## Conformers of NC[C@H]1CCCN[C@H]2CNN(CC(=O)c3ccccn3)[C@H]12, calculated (gas phase, atoms numbered as in the SMILES, hydrogens last, ±0.4 kJ/mol)

conformer	shape	relative energy (kJ/mol)
1	H22-N1-C2-C3 -177°; N1-C2-C3-C4 -65°; N10-N11-C12-C13 66°; N11-C12-C13-O14 9°; C12-C13-C15-C16 178°	0.00
2	H22-N1-C2-C3 58°; N1-C2-C3-C4 -56°; N10-N11-C12-C13 -170°; N11-C12-C13-O14 -98°; C12-C13-C15-C16 -160°; hydrogen bond N1-H···O14 2.18 Å	6.32
3	H22-N1-C2-C3 66°; N1-C2-C3-C4 -64°; N10-N11-C12-C13 -76°; N11-C12-C13-O14 -4°; C12-C13-C15-C16 -177°	9.08
4	H22-N1-C2-C3 69°; N1-C2-C3-C4 160°; N10-N11-C12-C13 -68°; N11-C12-C13-O14 0°; C12-C13-C15-C16 -180°	15.59
5	H22-N1-C2-C3 -61°; N1-C2-C3-C4 61°; N10-N11-C12-C13 61°; N11-C12-C13-O14 6°; C12-C13-C15-C16 178°	16.35